## Isomers (calculated, gas phase, 298.15 K)

### C9H17N (±0.2 kcal/mol)

| isomer | ΔH relative to the lowest isomer listed (kcal/mol) |
| --- | --- |
| CN(C)[C@@H]1CC[C@H]2CC[C@@H]21 | 21.6 |
| CN(C)[C@@H]1CC[C@@H]2CC[C@H]21 | 19.3 |
| CN(C)[C@@H]1CC[C@H]2CC[C@H]21 | 1.9 |
| CN(C)[C@@H]1CC[C@@H]2CC[C@@H]21 | 0.0 |

### C10H14N2S (±0.2 kcal/mol)

| isomer | ΔH relative to the lowest isomer listed (kcal/mol) |
| --- | --- |
| CN(/C=C\S)Cc1ccc(N)cc1 | 2.4 |
| CN(/C=C/S)Cc1ccc(N)cc1 | 0.0 |

### C9H14O (±0.2 kcal/mol)

| isomer | ΔH relative to the lowest isomer listed (kcal/mol) |
| --- | --- |
| CC#C[C@@H]1CC[C@H](OC)C1 | 0.4 |
| CC#C[C@@H]1CC[C@@H](OC)C1 | 0.0 |

### C5H10N2O2 (±0.4 kcal/mol)

| isomer | ΔH relative to the lowest isomer listed (kcal/mol) |
| --- | --- |
| CONC(=O)NC1CC1 | 49.9 |
| C=CCNC(=O)NOC | 43.4 |
| CCNC(=O)N[C@@H]1CO1 | 12.0 |
| C=CNC(=O)NCOC | 6.9 |
| C=CNC(=O)NCCO | 0.0 |

### C8H13NO5 (±0.2 kcal/mol)

| isomer | ΔH relative to the lowest isomer listed (kcal/mol) |
| --- | --- |
| O=C(O)[C@@H]1CC[C@H]([C@H](CO)[N+](=O)[O-])C1 | 1.2 |
| O=C(O)[C@@H]1CC[C@@H]([C@@H](CO)[N+](=O)[O-])C1 | 1.2 |
| O=C(O)[C@@H]1CC[C@@H]([C@H](CO)[N+](=O)[O-])C1 | 1.1 |
| O=C(O)[C@@H]1CC[C@H]([C@@H](CO)[N+](=O)[O-])C1 | 0.0 |

### C12H13NOS (±0.7 kcal/mol)

| isomer | ΔH relative to the lowest isomer listed (kcal/mol) |
| --- | --- |
| C=C[C@@H](S/C=C\[C@@H]1CO1)c1ccncc1 | 63.3 |
| C[S@@](=O)/C=C/C=C/C=C/c1ccncc1 | 50.8 |
| C#CCCOC(=S)Cc1ccc(N)cc1 | 46.7 |
| CC#CCOC(=S)Cc1ccc(N)cc1 | 45.7 |
| CS[C@@](C)(c1ccccc1)c1cnoc1 | 36.3 |
| C=C[C@@H](S/C=C/c1ccncc1)C(C)=O | 31.9 |
| CC(=O)N/C=C/C=C/C=C/c1cccs1 | 19.8 |
| CN(c1ccsc1)c1ccccc1CO | 16.8 |
| C=C[C@@H](S/C=C/C(N)=O)c1ccccc1 | 14.1 |
| Nc1ccc(COCc2cccs2)cc1 | 13.6 |
| N#CCCOC(=S)CCc1ccccc1 | 12.7 |
| Nc1ccc(-c2ccc(CCO)s2)cc1 | 0.0 |

### C19H25NO3 (±0.3 kcal/mol)

| isomer | ΔH relative to the lowest isomer listed (kcal/mol) |
| --- | --- |
| COc1c(CO[C@@H]2CC[C@H]3N[C@H]32)cccc1C(=O)C1CCCC1 | 0.2 |
| COc1c(CO[C@@H]2CC[C@@H]3N[C@@H]32)cccc1C(=O)C1CCCC1 | 0.0 |

### C5H7F3O3 (±0.2 kcal/mol)

| isomer | ΔH relative to the lowest isomer listed (kcal/mol) |
| --- | --- |
| COC/C(O)=C\OC(F)(F)F | 1.1 |
| COC/C(O)=C/OC(F)(F)F | 0.0 |